**Calculated geometry and vibrations (isolated molecules, Å, at the energy minimum)**

C=C(C)/C=C(\C)S(C)(=O)=O, C7H12O2S:

22
C7H12O2S
H -1.5072 1.2857 0.8276
O 2.8113 0.0327 -0.5834
H -0.1866 -1.8882 2.8196
H 2.4932 1.8878 -2.7108
O 2.1774 2.3500 0.0517
H 1.2716 0.5874 -2.8340
C 0.2262 -0.7428 0.3025
S 1.8740 1.1174 -0.6177
H 0.0716 -3.1591 1.6389
C -0.6408 -2.4036 1.9728
H -1.5446 -2.9038 2.3124
H 0.7807 2.2541 -2.3750
H -1.2535 1.8046 -0.8347
H 1.1324 -1.3294 0.1923
C -0.9418 -1.4376 0.8635
C 1.5582 1.4975 -2.3150
H -2.3747 -0.5918 -0.4412
C -2.1789 -1.2578 0.3864
C -0.7519 1.6084 0.1146
H -3.0162 -1.8031 0.7990
H -0.3021 2.5379 0.4571
C 0.3017 0.5540 -0.0264

Frequencies (harmonic, cm-1): 42, 60, 111, 144, 180, 196, 210, 216, 258, 286, 323, 371, 400, 456, 469, 520, 532, 560, 689, 755, 788, 875, 926, 938, 959, 973, 982, 1027, 1033, 1067, 1074, 1130, 1191, 1285, 1348, 1365, 1384, 1416, 1421, 1448, 1461, 1464, 1488, 1492, 1500, 1503, 1681, 1691, 3036, 3038, 3060, 3100, 3109, 3135, 3144, 3151, 3156, 3166, 3175, 3243
Zero-point energy: 113.2 kcal/mol
Entropy at 298.15 K (vibrations below 60 cm^-1 counted as 60): 446.6 J/(mol K)
Rotational constants (GHz): 2.191, 0.672, 0.605

C=C(C)CC#N, C5H7N:

13
C5H7N
H 0.0424 -2.4133 -0.2813
H 0.0223 -1.7700 1.3649
H -1.1340 -1.0094 -1.8273
C -0.0839 -0.2750 -0.1670
H 0.0169 0.7787 1.6952
C 0.3878 -1.5993 0.3506
H 1.4577 0.9223 0.7156
C 0.3668 0.9004 0.6679
C -0.8328 -0.1407 -1.2597
H 1.4779 -1.6334 0.3938
C -0.0955 2.1957 0.1769
N -0.4651 3.2159 -0.2210
H -1.1604 0.8281 -1.6087

Frequencies (harmonic, cm-1): 79, 160, 187, 344, 355, 416, 419, 555, 701, 852, 934, 945, 955, 996, 1036, 1074, 1247, 1258, 1372, 1419, 1456, 1470, 1490, 1503, 1716, 2303, 3030, 3043, 3079, 3089, 3138, 3154, 3246
Zero-point energy: 67.2 kcal/mol
Entropy at 298.15 K (vibrations below 60 cm^-1 counted as 60): 336.2 J/(mol K)
Rotational constants (GHz): 8.811, 2.209, 1.806

C=C(C)CCl, C4H7Cl:

12
C4H7Cl
H -1.4489 0.9516 1.2320
C 0.0866 0.2112 -0.0730
C 0.3055 1.4257 -0.5806
H -0.5898 -0.4782 1.8455
H 1.6161 -0.7517 -1.2248
Cl -2.2862 -1.0580 0.3458
C -0.9774 0.0141 0.9568
H 0.2217 -1.7760 -0.8515
C 0.8786 -0.9973 -0.4647
H 1.3970 -1.4128 0.4014
H 1.0859 1.5947 -1.3090
H -0.2891 2.2766 -0.2780

Frequencies (harmonic, cm-1): 86, 182, 207, 378, 415, 503, 680, 779, 840, 924, 930, 999, 1043, 1071, 1188, 1287, 1333, 1417, 1452, 1482, 1494, 1506, 1705, 3036, 3085, 3102, 3137, 3147, 3156, 3237
Zero-point energy: 62.6 kcal/mol
Entropy at 298.15 K (vibrations below 60 cm^-1 counted as 60): 327.0 J/(mol K)
Rotational constants (GHz): 7.108, 2.432, 2.044